# Torsional profiles (computed, isolated molecules, the rest relaxed at each angle, atoms numbered as in the SMILES, hydrogens last, from a machine-learned potential, ±0.1 kcal/mol)

## CS/C=C/C[SiH3]

C1-S2-C3-C4 angle (degrees): torsional energy (kcal/mol)
0: 0.0
15: 0.4
30: 1.4
45: 2.5
60: 3.0
75: 2.9
90: 2.5
105: 1.9
120: 1.4
135: 1.1
150: 1.2
165: 1.6
180: 1.8
195: 1.6
210: 1.2
225: 1.1
240: 1.4
255: 1.9
270: 2.5
285: 2.9
300: 3.0
315: 2.5
330: 1.4
345: 0.4

## CC#CCSSC

C3-C4-S5-S6 angle (degrees): torsional energy (kcal/mol)
0: 2.3
15: 2.0
30: 1.3
45: 0.5
60: 0.0
75: 0.0
90: 0.5
105: 1.3
120: 1.9
135: 1.8
150: 1.3
165: 0.7
180: 0.5
195: 0.7
210: 1.3
225: 1.8
240: 1.9
255: 1.3
270: 0.5
285: 0.0
300: 0.0
315: 0.5
330: 1.3
345: 2.0

## CP(C)CC=O

P2-C4-C5-O6 angle (degrees): torsional energy (kcal/mol)
0: 1.5
15: 1.5
30: 1.7
45: 1.8
60: 1.5
75: 0.7
90: 0.1
105: 0.0
120: 0.3
135: 0.9
150: 1.7
165: 2.5
180: 3.0
195: 2.5
210: 1.7
225: 0.9
240: 0.3
255: 0.0
270: 0.1
285: 0.7
300: 1.5
315: 1.8
330: 1.7
345: 1.5

## C[C@@H](Cl)C(F)(F)F

C1-C2-C4-F5 angle (degrees): torsional energy (kcal/mol)
0: 5.1
15: 4.4
30: 2.5
45: 0.7
60: 0.0
75: 0.7
90: 2.5
105: 4.4
120: 5.2
135: 4.2
150: 2.3
165: 0.6
180: 0.0
195: 0.7
210: 2.5
225: 4.4
240: 5.2
255: 4.3
270: 2.5
285: 0.8
300: 0.0
315: 0.6
330: 2.2
345: 4.1

## C1=N[C@@H]1c1ccco1

N2-C3-C4-C5 angle (degrees): torsional energy (kcal/mol)
0: 1.1
15: 1.7
30: 2.2
45: 2.6
60: 2.6
75: 2.2
90: 1.4
105: 0.6
120: 0.1
135: 0.0
150: 0.4
165: 1.2
180: 2.3
195: 3.4
210: 3.8
225: 3.6
240: 2.9
255: 2.1
270: 1.4
285: 0.9
300: 0.5
315: 0.3
330: 0.4
345: 0.6

## Cc1cc(C(F)(F)F)n[nH]1

C3-C4-C5-F6 angle (degrees): torsional energy (kcal/mol)
0: 0.0
15: 0.0
30: 0.0
45: 0.1
60: 0.1
75: 0.1
90: 0.0
105: 0.0
120: 0.0
135: 0.0
150: 0.0
165: 0.1
180: 0.1
195: 0.1
210: 0.0
225: 0.0
240: 0.0
255: 0.0
270: 0.0
285: 0.1
300: 0.1
315: 0.1
330: 0.0
345: 0.0